## Geometry and vibrations (calculated, isolated molecules, Å, at the energy minimum)

### NC(=O)n1ccnc1C[C@@H]1NCC[C@H]1/C(S)=N/O, C10H15N5O2S

Vibrational wavenumbers, cm⁻¹: 25, 26, 41, 82, 87, 109, 141, 165, 191, 207, 254, 265, 275, 296, 323, 346, 352, 384, 401, 427, 513, 550, 556, 578, 603, 623, 632, 649, 681, 707, 748, 770, 779, 810, 840, 858, 881, 884, 896, 914, 930, 957, 965, 981, 988, 1025, 1059, 1080, 1118, 1120, 1144, 1172, 1180, 1187, 1204, 1219, 1240, 1258, 1280, 1316, 1340, 1346, 1363, 1365, 1384, 1390, 1412, 1418, 1448, 1461, 1489, 1501, 1517, 1527, 1571, 1664, 1681, 1801, 2719, 3057, 3063, 3069, 3073, 3075, 3116, 3127, 3131, 3232, 3264, 3300, 3507, 3663, 3846
Zero-point energy: 7.204 eV
Entropy at 298.15 K (vibrations below 60 cm^-1 counted as 60): 546.4 J/(mol K)
Rotational constants (GHz): 0.813, 0.216, 0.201

33
NC(=O)n1ccnc1C[C@@H]1NCC[C@H]1/C(S)=N/O
H 2.7075 -0.8447 0.1973
C -0.5112 -0.5990 -0.7271
H -1.0480 1.3180 -1.5119
C 1.2127 -1.0149 -2.5209
C -1.1698 0.7782 -0.5728
H -1.0683 -1.1428 -1.4907
H -2.2355 0.6491 -0.3960
H 1.3002 0.5398 -1.0889
S 0.8646 0.1657 -3.7712
C 0.7676 -1.2391 1.1452
H -0.7046 -2.3417 0.2995
H 1.9414 -3.4803 -4.0284
N -1.0346 1.7887 1.7844
H -0.3700 2.9951 3.4212
C 1.7395 -1.2879 -0.0283
C 0.7626 3.0016 1.4914
H 0.8299 -0.2810 1.6632
H 1.6002 3.6668 1.6023
H 0.9835 -0.6791 -4.8007
C -2.1781 1.2696 2.4706
H 1.8943 -2.3185 -0.3429
N 1.5557 -2.2337 -2.7016
O 1.6351 -2.5717 -4.0630
H -1.9596 -0.5504 1.5289
N -0.5699 -1.3658 0.5360
O -2.6673 1.9014 3.3776
H -3.3583 -0.3209 2.5534
N -2.6090 0.0763 2.0150
C -0.1868 2.6862 2.4097
N 0.5168 2.3486 0.3009
C 0.9993 -0.5085 -1.1227
H 0.9211 -2.0308 1.8756
C -0.5609 1.6256 0.4951

### NC(=O)n1ccnc1C[C@@H]1NCC[C@H]1/C(S)=N\O, C10H15N5O2S

Vibrational wavenumbers, cm⁻¹: 36, 51, 76, 82, 103, 120, 142, 153, 197, 217, 236, 242, 263, 276, 319, 341, 352, 362, 390, 435, 455, 480, 493, 534, 583, 594, 619, 640, 654, 693, 710, 756, 766, 791, 803, 850, 871, 880, 906, 927, 938, 939, 971, 994, 1020, 1036, 1075, 1097, 1116, 1124, 1130, 1143, 1150, 1185, 1200, 1226, 1252, 1262, 1288, 1319, 1342, 1351, 1352, 1360, 1381, 1393, 1396, 1410, 1449, 1470, 1482, 1496, 1511, 1536, 1570, 1636, 1659, 1816, 2686, 3054, 3060, 3072, 3074, 3108, 3120, 3121, 3133, 3262, 3292, 3474, 3559, 3684, 3840
Zero-point energy: 7.192 eV
Entropy at 298.15 K (vibrations below 60 cm^-1 counted as 60): 545.8 J/(mol K)
Rotational constants (GHz): 0.553, 0.351, 0.331

33
NC(=O)n1ccnc1C[C@@H]1NCC[C@H]1/C(S)=N\O
C -2.8886 -0.0373 -0.0843
C 1.4074 -1.2930 0.3876
H -0.0455 -2.1136 1.5889
H 3.0458 -2.9858 -1.7401
H -0.3999 0.8808 1.2438
S 0.0546 -0.0931 -2.7451
C -1.3739 -0.2986 -0.2947
H 3.8274 -0.3543 -1.5592
H 2.3619 1.5856 -1.6569
O -1.4307 2.4214 -0.2567
O 2.0041 1.4058 1.4152
C 3.0528 -0.9032 -1.0575
H -1.2287 -1.3294 -0.6195
H -2.9424 1.3697 1.5613
H -1.2989 3.3635 -0.3837
N 2.6398 1.8703 -0.7306
H 0.8435 -0.8063 2.3809
H 2.5227 2.8479 -0.5262
H -2.0352 -1.3267 2.1537
N 2.2592 -0.3161 -0.0839
N -1.8574 -0.3306 2.0680
C 0.3743 -1.1160 1.4482
C 2.6532 -2.1999 -1.1198
C 2.2695 1.0530 0.2941
H -3.4441 -0.9434 -0.3223
N -0.6950 1.8776 -1.3265
C -3.0074 0.2934 1.4136
C -0.7292 0.5957 -1.3196
N 1.6177 -2.4295 -0.2352
H -3.2632 0.7646 -0.7158
H -3.9351 -0.0606 1.8577
C -0.7547 -0.1410 1.1284
H 0.3959 -1.2512 -2.1640

### NC(=O)n1cnc(C=O)n1, C4H4N4O2

Vibrational wavenumbers, cm⁻¹: 71, 123, 133, 136, 265, 278, 312, 410, 510, 530, 601, 645, 682, 714, 768, 810, 906, 1013, 1031, 1043, 1115, 1174, 1296, 1319, 1344, 1424, 1439, 1481, 1544, 1610, 1773, 1839, 2991, 3290, 3598, 3748
Zero-point energy: 2.602 eV
Entropy at 298.15 K (vibrations below 60 cm^-1 counted as 60): 386.3 J/(mol K)
Rotational constants (GHz): 3.343, 0.874, 0.693

14
NC(=O)n1cnc(C=O)n1
C -0.9023 0.8559 0.8293
N -0.2470 1.9357 0.3068
N -0.4754 -0.3175 0.3987
H 1.3672 1.8730 -1.1075
O -2.6066 0.0923 2.2906
C 1.2910 -0.9239 -1.1753
H -2.2300 2.0653 2.0483
C -2.0049 1.0166 1.8038
N 0.5119 0.0353 -0.4498
H 1.4100 -2.9259 -1.3657
H 0.1722 -2.3607 -0.2604
C 0.6346 1.3834 -0.4919
N 0.9176 -2.1824 -0.9099
O 2.1615 -0.5470 -1.9169

### NC(=O)n1cnc(CC(F)F)n1, C5H6F2N4O

Vibrational wavenumbers, cm⁻¹: 33, 56, 76, 104, 143, 197, 257, 306, 323, 365, 436, 486, 558, 571, 598, 637, 682, 725, 767, 808, 900, 911, 1007, 1029, 1075, 1113, 1116, 1153, 1178, 1238, 1285, 1317, 1350, 1369, 1410, 1435, 1455, 1469, 1500, 1584, 1610, 1831, 3078, 3119, 3146, 3289, 3605, 3754
Zero-point energy: 3.500 eV
Entropy at 298.15 K (vibrations below 60 cm^-1 counted as 60): 436.9 J/(mol K)
Rotational constants (GHz): 2.679, 0.426, 0.402

18
NC(=O)n1cnc(CC(F)F)n1
F -0.8491 -1.6486 -2.4633
N 0.1206 1.3476 -0.8589
H 1.3297 -1.8052 -1.1172
H 0.0197 -0.0439 -3.2493
O -1.3633 1.8821 2.9389
C 0.4933 0.0650 -0.5570
N -0.3740 0.7955 1.1931
C -0.4187 1.7700 0.2601
H -0.8458 2.7360 0.4610
N 0.2120 -0.3153 0.6714
H -1.0118 -0.3375 4.1423
C 1.1511 -0.8238 -1.5505
H -0.2664 -1.0741 2.7374
C 0.2942 -0.9870 -2.7817
H 2.1020 -0.3922 -1.8611
N -0.6866 -0.2865 3.1969
F 0.9555 -1.7465 -3.6929
C -0.8626 0.8643 2.5308

### NC(=O)n1cnc(OC(F)(F)F)c1COc1ccnnc1, C10H8F3N5O3

Vibrational wavenumbers, cm⁻¹: 9, 24, 43, 55, 69, 85, 99, 126, 156, 170, 210, 239, 283, 303, 328, 341, 394, 396, 449, 455, 502, 523, 538, 550, 576, 589, 610, 627, 646, 666, 681, 699, 729, 758, 769, 783, 820, 830, 860, 883, 922, 929, 980, 988, 995, 1027, 1062, 1096, 1131, 1141, 1178, 1198, 1236, 1245, 1264, 1269, 1283, 1306, 1321, 1340, 1358, 1402, 1410, 1416, 1447, 1478, 1505, 1524, 1608, 1624, 1657, 1661, 1818, 3080, 3136, 3188, 3194, 3236, 3289, 3528, 3692
Zero-point energy: 5.396 eV
Entropy at 298.15 K (vibrations below 60 cm^-1 counted as 60): 568.7 J/(mol K)
Rotational constants (GHz): 0.330, 0.289, 0.173

29
NC(=O)n1cnc(OC(F)(F)F)c1COc1ccnnc1
F -1.3964 -4.2384 0.5722
C 0.6478 -0.1065 -3.2889
O -0.4570 1.8354 -0.4008
C -1.1442 -3.3462 -0.3657
F -1.9127 -3.6035 -1.4114
F 0.1242 -3.4618 -0.7335
N 1.4645 0.7594 -3.8725
N 0.6134 2.3707 2.1948
H 1.0426 3.1693 2.6267
C 0.1277 1.3673 -1.5346
C -0.5484 -0.1149 1.0762
H -1.8235 1.5992 1.0379
O -1.4477 -2.0758 0.0268
C -0.0616 0.1316 -2.1083
C -1.2948 0.9407 0.3530
H -0.7067 -0.6289 -1.6984
H 0.5544 -1.0581 -3.7939
N 1.6358 1.9582 -3.3050
H -2.0226 0.4657 -0.3034
O 1.3544 1.0790 3.9128
C -0.6339 -1.4712 0.9480
H 0.4378 2.3990 1.2020
H 1.3515 -1.3492 3.3928
C 0.8193 1.2033 2.8403
N 0.3160 0.0462 2.1663
C 0.9986 2.2505 -2.1843
N 0.1119 -2.1494 1.8546
C 0.6731 -1.2074 2.5714
H 1.1767 3.2361 -1.7750

### NC(=O)n1cnc(S[C@@H](S)c2nn[nH]n2)c1OCc1cccnc1, C12H12N8O2S2

Vibrational wavenumbers, cm⁻¹: 27, 32, 46, 57, 71, 82, 90, 92, 101, 119, 135, 151, 174, 191, 242, 251, 271, 298, 314, 343, 346, 376, 384, 387, 410, 428, 432, 500, 505, 599, 610, 616, 628, 637, 645, 668, 690, 711, 719, 726, 732, 750, 769, 804, 811, 834, 850, 864, 944, 966, 978, 984, 994, 1008, 1015, 1040, 1056, 1063, 1066, 1133, 1137, 1154, 1157, 1192, 1212, 1219, 1228, 1231, 1248, 1258, 1259, 1268, 1292, 1326, 1369, 1380, 1386, 1408, 1420, 1462, 1490, 1509, 1523, 1533, 1539, 1604, 1624, 1628, 1648, 1811, 2658, 3070, 3092, 3136, 3182, 3184, 3191, 3214, 3282, 3579, 3588, 3732
Zero-point energy: 7.016 eV
Entropy at 298.15 K (vibrations below 60 cm^-1 counted as 60): 640.0 J/(mol K)
Rotational constants (GHz): 0.312, 0.194, 0.150

36
NC(=O)n1cnc(S[C@@H](S)c2nn[nH]n2)c1OCc1cccnc1
C 0.3823 -1.8171 -1.9089
H -0.0245 0.6657 1.8944
N 1.4503 -0.9696 2.9435
H -0.1106 -4.1123 0.4729
H -0.1194 3.2577 -1.4995
O 1.1855 -0.0854 -3.9170
N -0.4049 -1.4125 3.8070
H -2.0711 -3.0293 2.8233
N 0.6967 -0.7277 3.9957
C 1.7737 2.9609 -0.5266
C 0.2088 0.2052 -3.2709
N 0.9016 -1.7583 2.0355
N -0.1573 -0.5767 -2.1388
H 2.2703 -0.4135 2.7423
H -1.4663 1.3582 -3.0003
N 1.7976 1.4781 1.3627
C -0.2636 -2.0296 2.6094
C -1.3432 -2.8700 2.0278
H 3.4871 2.4080 0.6508
C 0.4126 2.7641 -0.6977
C -1.1710 -1.5683 -0.4479
C -0.2549 1.9064 0.1732
O -1.9185 0.7030 -1.1490
N -0.6174 1.2405 -3.5252
H 1.1827 -2.1911 -2.5215
C 2.4216 2.2890 0.5055
H -0.4634 1.7327 -4.3847
C -1.1617 -0.4167 -1.1851
H -2.0741 1.0350 0.8930
H -2.3175 2.4259 -0.1869
S -2.3374 -1.9643 0.7889
C -1.6995 1.5540 0.0112
C 0.4836 1.3105 1.1884
S -0.8103 -4.5295 1.5390
N -0.2000 -2.4362 -0.9232
H 2.3323 3.6131 -1.1811